Conformers of C#C[C@@H](O[C@@H]1CN[C@@H](O)C1)[C@]1(OC)CN1, computed (gas phase, atoms numbered as in the SMILES, hydrogens last, ±0.4 kJ/mol)

conformer: shape | ΔE (kJ/mol)
1: C2-C3-O4-C5 -79°; C3-O4-C5-C6 -79°; N7-C8-O9-H23 -45°; C2-C3-C11-O12 175°; C3-C11-O12-C13 99° | 0.0
2: C2-C3-O4-C5 -65°; C3-O4-C5-C6 -79°; N7-C8-O9-H23 -47°; C2-C3-C11-O12 67°; C3-C11-O12-C13 81°; hydrogen bond N15-H···O4 2.21 Å | 1.8
3: C2-C3-O4-C5 -174°; C3-O4-C5-C6 -173°; N7-C8-O9-H23 -45°; C2-C3-C11-O12 -88°; C3-C11-O12-C13 69° | 10.2
4: C2-C3-O4-C5 -77°; C3-O4-C5-C6 -161°; N7-C8-O9-H23 -175°; C2-C3-C11-O12 63°; C3-C11-O12-C13 81°; hydrogen bond N15-H···O4 2.23 Å | 12.8